Conformers, computed (gas phase, atoms numbered as in the SMILES, hydrogens last, ±0.4 kJ/mol)

**C=CCc1ccc(-c2ccccc2)[nH]1**

conformer  shape                                                 relative energy (kJ/mol)
1          C1-C2-C3-C4 114°; C2-C3-C4-C5 133°; C6-C7-C8-C9 157°  0.00
2          C1-C2-C3-C4 115°; C2-C3-C4-C5 135°; C6-C7-C8-C9 23°   0.26
3          C1-C2-C3-C4 114°; C2-C3-C4-C5 133°; C6-C7-C8-C9 6°    1.03
4          C1-C2-C3-C4 -7°; C2-C3-C4-C5 112°; C6-C7-C8-C9 -154°  2.65
5          C1-C2-C3-C4 121°; C2-C3-C4-C5 -22°; C6-C7-C8-C9 25°   5.86

**C=CCc1ccc(-c2ccncc2)[nH]1**

conformer  shape                                                 relative energy (kJ/mol)
1          C1-C2-C3-C4 115°; C2-C3-C4-C5 135°; C6-C7-C8-C9 -14°  0.00
2          C1-C2-C3-C4 113°; C2-C3-C4-C5 139°; C6-C7-C8-C9 17°   0.18
3          C1-C2-C3-C4 -6°; C2-C3-C4-C5 108°; C6-C7-C8-C9 163°   2.67
4          C1-C2-C3-C4 8°; C2-C3-C4-C5 -112°; C6-C7-C8-C9 163°   2.91
5          C1-C2-C3-C4 119°; C2-C3-C4-C5 -27°; C6-C7-C8-C9 167°  5.95

**C=CCc1ccc(C(F)(F)F)[nH]1**

conformer  shape                                                 relative energy (kJ/mol)
1          C1-C2-C3-C4 115°; C2-C3-C4-C5 136°; C6-C7-C8-F9 123°  0.00
2          C1-C2-C3-C4 -6°; C2-C3-C4-C5 105°; C6-C7-C8-F9 58°    4.56
3          C1-C2-C3-C4 118°; C2-C3-C4-C5 -25°; C6-C7-C8-F9 4°    5.23
4          C1-C2-C3-C4 125°; C2-C3-C4-C5 -79°; C6-C7-C8-F9 107°  7.78

**C=CCc1ccc([C@@H]2CO2)[nH]1**

conformer  shape                                                    relative energy (kJ/mol)
1          C1-C2-C3-C4 -115°; C2-C3-C4-C5 -131°; C6-C7-C8-C9 -131°  0.00
2          C1-C2-C3-C4 118°; C2-C3-C4-C5 131°; C6-C7-C8-C9 -129°    0.27
3          C1-C2-C3-C4 6°; C2-C3-C4-C5 -108°; C6-C7-C8-C9 -130°     1.86
4          C1-C2-C3-C4 -7°; C2-C3-C4-C5 110°; C6-C7-C8-C9 -128°     2.20
5          C1-C2-C3-C4 -7°; C2-C3-C4-C5 106°; C6-C7-C8-C9 54°       12.46

**C=CCc1ccc(C=C)[nH]1**

conformer  shape                                                  relative energy (kJ/mol)
1          C1-C2-C3-C4 116°; C2-C3-C4-C5 132°; C6-C7-C8-C9 179°   0.00
2          C1-C2-C3-C4 -7°; C2-C3-C4-C5 111°; C6-C7-C8-C9 180°    2.38
3          C1-C2-C3-C4 115°; C2-C3-C4-C5 134°; C6-C7-C8-C9 -3°    5.35
4          C1-C2-C3-C4 -118°; C2-C3-C4-C5 25°; C6-C7-C8-C9 -178°  5.44
5          C1-C2-C3-C4 -6°; C2-C3-C4-C5 105°; C6-C7-C8-C9 1°      7.71

**C=CCc1ccc(C=O)[nH]1**

conformer  shape                                                  relative energy (kJ/mol)
1          C1-C2-C3-C4 116°; C2-C3-C4-C5 137°; C6-C7-C8-O9 -179°  0.00
2          C1-C2-C3-C4 -5°; C2-C3-C4-C5 103°; C6-C7-C8-O9 180°    2.23
3          C1-C2-C3-C4 -121°; C2-C3-C4-C5 85°; C6-C7-C8-O9 180°   5.95
4          C1-C2-C3-C4 114°; C2-C3-C4-C5 139°; C6-C7-C8-O9 0°     15.84
5          C1-C2-C3-C4 -6°; C2-C3-C4-C5 107°; C6-C7-C8-O9 0°      18.69